## Isomers, calculated (isolated molecules, 298.15 K)

### C5H4ClNO2S (±1.9 kJ/mol)

isomer: ΔH relative to the lowest isomer listed (kJ/mol)
- COC(=O)c1csc(Cl)n1: 0.0
- COC(=O)c1nc(Cl)cs1: 0.3
- COC(=O)c1cnsc1Cl: 16.1
- CSc1nc(Cl)c(C=O)o1: 73.4

### C6H5F3O2 (±0.9 kJ/mol)

- C=C/C=C/C(=O)OC(F)(F)F: 0.0
- C=C/C=C\C(=O)OC(F)(F)F: 6.4

### C7H8O3 (±1.9 kJ/mol)

- CCc1cocc1C(=O)O: 0.0
- CC(=O)/C=C/C=C/C(=O)O: 35.6
- CC#CCC(=O)OC(C)=O: 113.5
- C#CC/C(O)=C/C(=O)OC: 161.5
- CC#CC(=O)/C=C/C(O)O: 227.3

### C10H8BrClO (±2 kJ/mol)

- O=C(/C=C/c1ccc(Cl)cc1)CBr: 0.0
- O=C[C@H](Br)/C=C/c1ccc(Cl)cc1: 25.6

### C9H14O (±0.8 kJ/mol)

- CC#C[C@H]1CC[C@@H]1CCO: 0.0
- CC#C[C@H]1CC[C@H]1CCO: 7.0

### C7H7NO2S (±0.9 kJ/mol)

- O=C(Cc1cccs1)/N=C\O: 0.0
- O=C(Cc1cccs1)/N=C/O: 12.7

### C6H9NO2 (±0.8 kJ/mol)

- CC#CC/C(CO)=N\O: 0.0
- CC#CC/C(CO)=N/O: 2.4

### C7H9N2O2P (±2 kJ/mol)

- CP(C)c1ccnc([N+](=O)[O-])c1: 0.0
- C[P@](C[N+](=O)[O-])c1ccncc1: 5.0